Geometry (calculated, isolated molecules, Å, at the energy minimum)

**CCCC(C)(C)C(=O)OC, C8H16O2**

Rotational constants (GHz): 1.482, 1.015, 0.798

26
CCCC(C)(C)C(=O)OC
C -0.5446 -2.4248 -1.9208
C -0.5882 -1.5826 -0.6537
C 0.6697 -0.7385 -0.4972
C 0.6898 0.1854 0.7310
C 0.6864 -0.6122 2.0296
C 1.9420 1.0657 0.6731
C -0.5337 1.0849 0.7028
O -1.3525 1.1863 1.5812
O -0.6095 1.7849 -0.4450
C -1.7425 2.6532 -0.5333
H 0.3146 -3.0961 -1.9107
H -1.4421 -3.0321 -2.0274
H -0.4597 -1.7917 -2.8045
H -0.7124 -2.2336 0.2129
H -1.4653 -0.9306 -0.6807
H 1.5421 -1.3953 -0.4283
H 0.8019 -0.1289 -1.3934
H 1.5480 -1.2804 2.0440
H 0.7482 0.0532 2.8885
H -0.2194 -1.2034 2.1393
H 1.9716 1.6456 -0.2470
H 2.8295 0.4336 0.7145
H 1.9760 1.7518 1.5198
H -1.7270 3.3801 0.2746
H -1.6586 3.1460 -1.4951
H -2.6641 2.0795 -0.4742

**CCCC(C)(C)C(C)(C)C, C10H22**

Rotational constants (GHz): 1.948, 0.798, 0.755

32
CCCC(C)(C)C(C)(C)C
C 1.9482 -3.0548 -0.6518
C 0.6311 -2.2929 -0.7176
C 0.7541 -0.9157 -0.0722
C -0.5247 -0.0535 -0.0392
C -1.1831 -0.0654 -1.4236
C -1.5134 -0.6759 0.9531
C -0.1700 1.4181 0.3860
C -1.4291 2.2056 0.7655
C 0.5192 2.1770 -0.7534
C 0.7676 1.4448 1.5982
H 1.8585 -4.0425 -1.1021
H 2.7343 -2.5158 -1.1816
H 2.2748 -3.1849 0.3804
H 0.3281 -2.1951 -1.7608
H -0.1460 -2.8764 -0.2205
H 1.5445 -0.3724 -0.5981
H 1.1097 -1.0562 0.9518
H -1.6151 -1.0444 -1.6287
H -0.4660 0.1528 -2.2149
H -1.9901 0.6639 -1.4882
H -2.4876 -0.1920 0.8984
H -1.1570 -0.6080 1.9813
H -1.6642 -1.7302 0.7242
H -1.8750 1.8343 1.6872
H -1.1680 3.2527 0.9248
H -2.1867 2.1718 -0.0172
H 0.8658 3.1440 -0.3862
H -0.1626 2.3648 -1.5818
H 1.3863 1.6427 -1.1409
H 1.7619 1.0748 1.3527
H 0.8754 2.4733 1.9463
H 0.3791 0.8556 2.4291

**CCCC(C)(C)C(F)(F)F, C7H13F3**

Rotational constants (GHz): 2.092, 0.808, 0.763

23
CCCC(C)(C)C(F)(F)F
C -0.8940 -0.4732 2.8179
C -0.0207 -0.5788 1.5750
C -0.6014 0.2373 0.4266
C 0.2068 0.1964 -0.8808
C 0.3038 -1.2249 -1.4354
C 1.6042 0.7873 -0.6938
C -0.5311 1.0499 -1.9034
F -0.6574 2.3236 -1.5027
F -1.7698 0.5949 -2.1426
F 0.1001 1.0817 -3.0868
H -0.9792 0.5629 3.1458
H -1.9003 -0.8407 2.6167
H -0.4832 -1.0536 3.6424
H 0.9864 -0.2320 1.8111
H 0.0666 -1.6267 1.2845
H -0.6926 1.2774 0.7483
H -1.6142 -0.1183 0.2228
H 0.7831 -1.2285 -2.4127
H -0.6814 -1.6793 -1.5307
H 0.9026 -1.8397 -0.7673
H 2.1302 0.8476 -1.6448
H 1.5556 1.7851 -0.2601
H 2.1860 0.1518 -0.0300

**CCCC(C)(C)CC, C8H18**

Rotational constants (GHz): 2.413, 1.329, 1.104

26
CCCC(C)(C)CC
C -0.5279 -2.8556 1.1235
C -0.7330 -1.3615 0.9127
C 0.0293 -0.8586 -0.3066
C -0.1219 0.6324 -0.6421
C 0.7511 0.9364 -1.8592
C -1.5722 0.9517 -1.0030
C 0.2842 1.5281 0.5385
C 1.6968 1.3226 1.0699
H -0.8669 -3.4197 0.2541
H 0.5276 -3.0845 1.2743
H -1.0765 -3.2170 1.9923
H -0.4048 -0.8234 1.8046
H -1.7986 -1.1550 0.7995
H 1.0910 -1.0849 -0.1707
H -0.2886 -1.4352 -1.1821
H 0.7096 1.9976 -2.1111
H 0.4044 0.3713 -2.7258
H 1.7931 0.6683 -1.6854
H -1.6614 1.9886 -1.3310
H -1.9219 0.3109 -1.8143
H -2.2383 0.8164 -0.1511
H 0.1672 2.5687 0.2220
H -0.4290 1.3800 1.3527
H 2.4466 1.4997 0.2999
H 1.8994 2.0115 1.8890
H 1.8406 0.3111 1.4495

**CCCC(C)(C)F, C6H13F**

Rotational constants (GHz): 4.326, 1.444, 1.413

20
CCCC(C)(C)F
C 2.4165 -1.4105 0.2356
C 1.2305 -0.5814 0.7081
C 0.1968 -0.4055 -0.3952
C -1.0758 0.3192 0.0161
C -0.8245 1.6961 0.5946
C -2.0712 0.3650 -1.1236
F -1.6743 -0.4455 1.0382
H 2.0950 -2.3993 -0.0927
H 2.9179 -0.9296 -0.6048
H 3.1493 -1.5435 1.0298
H 0.7583 -1.0607 1.5662
H 1.5859 0.3933 1.0459
H 0.6397 0.1388 -1.2340
H -0.0932 -1.3883 -0.7757
H -0.2346 1.6300 1.5054
H -0.2888 2.3142 -0.1256
H -1.7715 2.1787 0.8304
H -2.2784 -0.6420 -1.4815
H -1.6746 0.9547 -1.9494
H -3.0031 0.8164 -0.7882

**CCCC(C)(C)[N+](=O)[O-], C6H13NO2**

Rotational constants (GHz): 2.140, 1.165, 1.058

22
CCCC(C)(C)[N+](=O)[O-]
C -1.1666 -1.7511 -2.0258
C -1.0986 -0.8827 -0.7776
C 0.2734 -0.2389 -0.6271
C 0.4812 0.5674 0.6546
C -0.5065 1.7080 0.8034
C 1.9168 1.0641 0.7522
N 0.2956 -0.4065 1.8188
O 0.9979 -1.4065 1.8135
O -0.5259 -0.1420 2.6813
H -0.4397 -2.5613 -1.9724
H -0.9487 -1.1664 -2.9200
H -2.1539 -2.1930 -2.1469
H -1.3160 -1.4939 0.1016
H -1.8708 -0.1136 -0.8251
H 0.4537 0.4450 -1.4606
H 1.0433 -1.0100 -0.6716
H -0.2971 2.2900 1.6973
H -1.5307 1.3530 0.8635
H -0.4082 2.3561 -0.0672
H 2.0845 1.5772 1.6983
H 2.6161 0.2364 0.6674
H 2.1003 1.7685 -0.0576